Computed conformers of NS(=O)(=O)c1cccc(OC(=O)c2cscn2)c1 (isolated molecules, atoms numbered as in the SMILES, hydrogens last, machine-learned potential, ±0.004 eV)

{"conformer": "1", "shape": "H19-N1-S2-O3 -10°; N1-S2-C5-C6 86°; C8-C9-O10-C11 -128°; C9-O10-C11-O12 2°; O10-C11-C13-C14 179°", "relative_energy_ev": 0.000}
{"conformer": "2", "shape": "H19-N1-S2-O3 2°; N1-S2-C5-C6 -92°; C8-C9-O10-C11 -56°; C9-O10-C11-O12 0°; O10-C11-C13-C14 178°", "relative_energy_ev": 0.008}
{"conformer": "3", "shape": "H19-N1-S2-O3 -131°; N1-S2-C5-C6 91°; C8-C9-O10-C11 -60°; C9-O10-C11-O12 -1°; O10-C11-C13-C14 177°", "relative_energy_ev": 0.009}
{"conformer": "4", "shape": "H19-N1-S2-O3 -124°; N1-S2-C5-C6 -83°; C8-C9-O10-C11 -118°; C9-O10-C11-O12 2°; O10-C11-C13-C14 -180°", "relative_energy_ev": 0.022}